# Proton affinities (computed, gas phase, 298.15 K, from a machine-learned potential, ±2 kJ/mol)

## CP(C)COC(=O)CF

ion formed: atom; proton affinity (kJ/mol)
C[PH+](C)COC(=O)CF: P; 923.4
CP(C)COC(=[OH+])CF: O; 825.1
CP(C)C[OH+]C(=O)CF: O; 753.1

## C#CCCSCC1CC1

C#CCC[SH+]CC1CC1: S; 865.6

## O=C(O)C1CC1B(O)O

OB(O)C1CC1C(O)=[OH+]: O; 822.6
O=C(O)C1CC1B(O)[OH2+]: O; 783.6

## CCNCS

CC[NH2+]CS: N; 919.1

## CC(=O)CCCCCO

CC(=[OH+])CCCCCO: O; 898.7

## 2-aminomethylfuran (NCc1ccco1)

[NH3+]Cc1ccco1: N; 912.3

## N#CC1CCCC1=O

[NH+]#CC1CCCC1=O: N; 802.0
N#CC1CCCC1=[OH+]: O; 779.6